Computed conformers of CN(O)[C@@H]1SCC[C@H](C(=O)CN)[C@@H](OC(F)(F)F)S1 (isolated molecules, atoms numbered as in the SMILES, hydrogens last, from a machine-learned potential, ±0.1 kcal/mol):

conformer: shape | ΔE (kcal/mol)
- 1: C1-N2-O3-H23 -136°; C1-N2-C4-S5 -161°; C7-C8-C9-O10 -57°; C8-C9-C11-N12 179°; C9-C11-N12-H32 -63° | 0.00
- 2: C1-N2-O3-H23 -119°; C1-N2-C4-S5 80°; C7-C8-C9-O10 -56°; C8-C9-C11-N12 178°; C9-C11-N12-H32 -64° | 0.75
- 3: C1-N2-O3-H23 121°; C1-N2-C4-S5 -172°; C7-C8-C9-O10 12°; C8-C9-C11-N12 -170°; C9-C11-N12-H32 -53° | 2.05
- 4: C1-N2-O3-H23 -121°; C1-N2-C4-S5 81°; C7-C8-C9-O10 -139°; C8-C9-C11-N12 171°; C9-C11-N12-H32 57° | 2.12
- 5: C1-N2-O3-H23 120°; C1-N2-C4-S5 -172°; C7-C8-C9-O10 22°; C8-C9-C11-N12 -168°; C9-C11-N12-H32 -47° | 2.20